Geometry (computed, isolated molecules, Å, at the energy minimum)

COc1ccc(/C=C\N(C)CCC(=O)O)cc1, C13H17NO3

34
COc1ccc(/C=C\N(C)CCC(=O)O)cc1
C -4.83 1.84 1.97
O -3.57 2.24 1.47
C -2.82 1.28 0.86
C -3.22 -0.05 0.69
C -2.37 -0.94 0.04
C -1.12 -0.55 -0.44
C -0.27 -1.51 -1.16
C 1.05 -1.76 -1.00
N 1.92 -1.36 -0.01
C 1.48 -0.78 1.23
C 3.33 -1.32 -0.29
C 3.85 0.09 -0.60
C 3.08 0.71 -1.73
O 2.36 1.67 -1.65
O 3.26 0.03 -2.88
C -0.75 0.79 -0.28
C -1.59 1.69 0.36
H -5.47 1.48 1.17
H -4.72 1.07 2.74
H -5.27 2.73 2.41
H -4.17 -0.39 1.06
H -2.69 -1.97 -0.07
H -0.75 -2.10 -1.93
H 1.52 -2.42 -1.72
H 2.20 -1.03 2.01
H 1.38 0.31 1.19
H 0.51 -1.19 1.50
H 3.54 -1.97 -1.14
H 3.89 -1.70 0.57
H 4.91 0.04 -0.87
H 3.74 0.74 0.27
H 2.70 0.46 -3.54
H 0.19 1.14 -0.69
H -1.30 2.73 0.47

Rotational constants (GHz): 1.004, 0.223, 0.209

COc1ccc(/C=C\N(C)CCF)cc1, C12H16FNO

31
COc1ccc(/C=C\N(C)CCF)cc1
C -0.52 1.85 -4.71
O -0.64 2.32 -3.38
C -0.05 1.57 -2.41
C 0.65 0.39 -2.63
C 1.21 -0.29 -1.56
C 1.09 0.17 -0.25
C 1.73 -0.55 0.86
C 1.27 -0.77 2.11
N 0.04 -0.49 2.67
C -0.10 -0.90 4.06
C -1.17 -0.66 1.87
C -1.31 -2.02 1.23
F -1.42 -3.00 2.21
C 0.39 1.37 -0.05
C -0.17 2.06 -1.10
H 0.53 1.81 -5.01
H -1.06 2.55 -5.33
H -0.96 0.86 -4.82
H 0.77 -0.00 -3.63
H 1.76 -1.20 -1.75
H 2.72 -0.95 0.66
H 1.96 -1.24 2.80
H 0.77 -0.56 4.62
H -0.98 -0.42 4.49
H -0.21 -1.98 4.18
H -2.02 -0.48 2.53
H -1.21 0.08 1.07
H -0.45 -2.26 0.61
H -2.22 -2.05 0.62
H 0.31 1.77 0.96
H -0.70 2.99 -0.95

Rotational constants (GHz): 1.268, 0.277, 0.266

COc1ccc(/C=C\N(C)CF)cc1, C11H14FNO

28
COc1ccc(/C=C\N(C)CF)cc1
C 3.72 -2.19 -1.70
O 3.60 -0.79 -1.73
C 2.41 -0.26 -1.35
C 1.31 -1.02 -0.93
C 0.13 -0.37 -0.56
C 0.01 1.02 -0.60
C -1.22 1.73 -0.28
C -2.27 1.34 0.48
N -2.36 0.16 1.24
C -1.35 -0.02 2.28
C -3.67 -0.17 1.65
F -4.15 0.69 2.66
C 1.13 1.75 -1.04
C 2.31 1.13 -1.40
H 4.73 -2.42 -2.03
H 3.00 -2.67 -2.37
H 3.58 -2.58 -0.69
H 1.36 -2.09 -0.89
H -0.71 -0.97 -0.25
H -1.32 2.71 -0.72
H -3.13 1.99 0.53
H -0.36 0.07 1.86
H -1.46 -1.02 2.70
H -1.47 0.71 3.08
H -3.69 -1.17 2.08
H -4.36 -0.08 0.82
H 1.06 2.83 -1.10
H 3.16 1.70 -1.74

Rotational constants (GHz): 1.817, 0.281, 0.255

COc1ccc(/C=C\N(C)CO)cc1, C11H15NO2

29
COc1ccc(/C=C\N(C)CO)cc1
C -4.03 3.02 -0.50
O -3.41 1.92 -1.12
C -2.15 1.61 -0.71
C -1.44 2.31 0.26
C -0.15 1.90 0.60
C 0.45 0.79 0.01
C 1.82 0.43 0.38
C 2.46 -0.74 0.27
N 1.93 -1.98 -0.13
C 2.95 -3.00 -0.35
C 0.83 -2.46 0.68
O 1.20 -2.80 2.01
C -0.28 0.11 -0.98
C -1.55 0.51 -1.33
H -5.01 3.11 -0.95
H -4.13 2.87 0.58
H -3.47 3.94 -0.68
H -1.87 3.17 0.76
H 0.39 2.46 1.35
H 2.42 1.24 0.78
H 3.52 -0.76 0.52
H 3.47 -3.27 0.57
H 2.48 -3.89 -0.77
H 3.67 -2.63 -1.07
H 0.04 -1.72 0.69
H 0.46 -3.38 0.23
H 1.35 -1.98 2.48
H 0.17 -0.74 -1.48
H -2.11 -0.01 -2.10

Rotational constants (GHz): 1.703, 0.301, 0.291

COc1ccc(/C=C/N(C)CS(C)(=O)=O)cc1, C12H17NO3S

34
COc1ccc(/C=C/N(C)CS(C)(=O)=O)cc1
C 0.80 4.45 3.94
O -0.17 4.17 2.96
C -0.14 2.92 2.41
C -1.12 2.65 1.45
C -1.18 1.42 0.83
C -0.25 0.41 1.14
C -0.25 -0.90 0.49
C -0.85 -1.16 -0.69
N -0.95 -2.40 -1.30
C -0.36 -3.55 -0.64
C -1.09 -2.44 -2.71
S 0.45 -2.31 -3.66
C 1.09 -0.72 -3.27
O 1.36 -3.30 -3.15
O 0.08 -2.33 -5.05
C 0.71 0.69 2.11
C 0.78 1.93 2.74
H 0.71 3.79 4.80
H 0.62 5.48 4.25
H 1.81 4.37 3.53
H -1.84 3.42 1.22
H -1.97 1.23 0.12
H 0.30 -1.69 0.99
H -1.34 -0.37 -1.24
H -0.77 -3.63 0.37
H -0.60 -4.44 -1.20
H 0.73 -3.48 -0.57
H -1.51 -3.39 -3.05
H -1.73 -1.63 -3.06
H 1.29 -0.66 -2.20
H 2.01 -0.64 -3.84
H 0.38 0.05 -3.58
H 1.44 -0.07 2.37
H 1.54 2.11 3.49

Rotational constants (GHz): 1.124, 0.146, 0.141

COc1ccc(/C=C\N(C)CS(C)(=O)=O)cc1, C12H17NO3S

34
COc1ccc(/C=C\N(C)CS(C)(=O)=O)cc1
C -1.20 4.76 0.92
O 0.16 4.50 0.63
C 0.52 3.20 0.49
C -0.35 2.12 0.63
C 0.12 0.82 0.46
C 1.46 0.56 0.16
C 1.99 -0.80 0.03
C 1.41 -1.88 -0.52
N 0.27 -1.95 -1.31
C -0.22 -0.83 -2.10
C -0.55 -3.11 -1.22
S -1.80 -3.03 0.07
C -0.88 -3.09 1.58
O -2.60 -4.22 -0.03
O -2.43 -1.74 0.00
C 2.32 1.66 0.05
C 1.87 2.96 0.21
H -1.49 4.33 1.87
H -1.29 5.84 0.97
H -1.85 4.38 0.13
H -1.39 2.27 0.87
H -0.57 0.00 0.58
H 2.97 -0.97 0.46
H 1.89 -2.85 -0.39
H 0.62 -0.17 -2.31
H -1.00 -0.26 -1.60
H -0.61 -1.22 -3.04
H 0.05 -4.00 -1.03
H -1.13 -3.26 -2.13
H -1.62 -2.99 2.37
H -0.38 -4.06 1.65
H -0.17 -2.27 1.61
H 3.37 1.49 -0.17
H 2.53 3.80 0.11

Rotational constants (GHz): 0.817, 0.216, 0.190